Vibrations of O=C(CBr)OCC1CC1, C6H9BrO2, calculated (gas phase, harmonic):

Vibrational wavenumbers, cm⁻¹: 31, 41, 66, 96, 160, 244, 285, 333, 411, 483, 586, 694, 777, 788, 822, 839, 862, 917, 943, 963, 1025, 1043, 1056, 1080, 1136, 1146, 1203, 1218, 1226, 1240, 1307, 1334, 1386, 1444, 1472, 1477, 1494, 1521, 1795, 3078, 3127, 3136, 3146, 3152, 3193, 3209, 3234, 3247
Zero-point energy: 90.7 kcal/mol
Entropy at 298.15 K (vibrations below 60 cm^-1 counted as 60): 421.4 J/(mol K)
Rotational constants (GHz): 1.988, 0.564, 0.480